# Geometry and vibrations of NC(=O)c1cccc(/N=N/[C@H]2CCO[C@H](OC(F)(F)F)C2)c1, C13H14F3N3O3, calculated (isolated molecules, Å, at the energy minimum)

36
NC(=O)c1cccc(/N=N/[C@H]2CCO[C@H](OC(F)(F)F)C2)c1
C -0.634 1.015 -2.126
H -2.345 2.294 -2.441
C 2.984 0.452 3.664
H 1.267 1.686 3.205
O -3.919 0.928 -0.895
N 0.183 0.076 -0.035
C -2.050 -0.495 -0.757
C 2.392 -0.854 1.270
C -1.889 1.405 -2.881
C 4.371 -2.395 1.637
H 3.945 -2.156 -0.366
H 0.063 1.854 -2.113
H -2.413 -0.733 0.241
H 4.608 -0.959 3.821
H 4.993 -3.456 0.038
F -5.735 1.985 -0.406
C -1.003 0.610 -0.705
C 3.767 -0.610 3.239
H 3.213 0.956 4.592
F -5.881 0.313 -1.759
O 5.088 -2.956 2.444
H 2.114 -1.359 0.356
O -2.843 0.340 -2.894
H -3.901 -0.927 -1.800
N 4.313 -2.776 0.329
C 1.899 0.865 2.897
F -4.997 2.157 -2.413
C -3.218 -0.098 -1.636
H -0.147 0.175 -2.624
C -5.108 1.331 -1.372
C 1.604 0.209 1.709
C 3.479 -1.259 2.035
H -1.379 1.469 -0.146
H -1.677 1.608 -3.927
H -1.601 -1.392 -1.185
N 0.456 0.696 1.008

Vibrational wavenumbers, cm⁻¹: 10, 23, 29, 38, 50, 66, 88, 92, 144, 154, 185, 205, 242, 263, 285, 307, 347, 366, 379, 392, 406, 418, 442, 452, 494, 527, 530, 544, 558, 583, 602, 628, 632, 673, 699, 706, 743, 766, 769, 832, 835, 850, 888, 933, 941, 943, 960, 963, 1012, 1013, 1017, 1020, 1059, 1086, 1099, 1111, 1127, 1140, 1156, 1175, 1180, 1203, 1212, 1216, 1268, 1282, 1295, 1298, 1312, 1324, 1345, 1346, 1387, 1388, 1401, 1406, 1408, 1435, 1461, 1478, 1494, 1518, 1518, 1571, 1627, 1638, 1651, 1758, 3046, 3052, 3055, 3064, 3102, 3121, 3128, 3134, 3195, 3208, 3208, 3218, 3603, 3736
Zero-point energy: 720 kJ/mol
Entropy at 298.15 K (vibrations below 60 cm^-1 counted as 60): 607.4 J/(mol K)
Rotational constants (GHz): 0.721, 0.091, 0.086